Electron affinities of radicals, calculated (gas phase, 298.15 K, from a machine-learned potential, ±2 kJ/mol):

radical: anion | electron affinity (kJ/mol)
- [NH]C(=O)C=CCC(=O)O: [NH-]C(=O)C=CCC(=O)O | 381
- NC(=O)C=C[CH]C(=O)O: NC(=O)C=C[CH-]C(=O)O | 232
- NC(=O)C=CCC([O])=O: NC(=O)C=CCC(=O)[O-] | 403
- [NH]C(=O)C=CCCl: [NH-]C(=O)C=CCCl | 305
- [NH]C(=O)C=CCF: [NH-]C(=O)C=CCF | 303
- [NH]C(=O)C=C[N+](=O)[O-]: [NH-]C(=O)C=C[N+](=O)[O-] | 357